Reaction thermochemistry, calculated (isolated molecules, 298.15 K, machine-learned potential, ±3 kJ/mol):

reaction	type	heat of reaction (kJ/mol)
CC(=O)COC(=O)C(O)CO + hydrogen cyanide (C#N) → CC(O)(C#N)COC(=O)C(O)CO	addition of hydrogen cyanide to the carbonyl group	-53
CC(=O)COC(=O)C(O)CO → CC(=O)COC(=O)C=CO + water (O)	loss of water	-3